Reaction enthalpies from bond strengths (calculated, gas phase, 298.15 K, bond dissociation enthalpies in kJ/mol, machine-learned potential, ±2 kJ/mol)

CSc1cccc(C(=O)OCS(C)(=O)=O)c1 + hydrogen sulfide, S -> CS(=O)(=O)CS + CSc1cccc(C(=O)O)c1; broken C-O in CSc1cccc(C(=O)OCS(C)(=O)=O)c1 368.3, S-H in hydrogen sulfide, S 380.5; formed C-S in CS(=O)(=O)CS 322.5, O-H in CSc1cccc(C(=O)O)c1 458.4; ΔH 748.8 - 780.9 = -32.1 kJ/mol

OCc1ccc(S)nc1 + hydrogen bromide, Br -> OCc1ccc(Br)nc1 + hydrogen sulfide, S; broken C-S in OCc1ccc(S)nc1 356.2, Br-H in hydrogen bromide, Br 364.7; formed C-Br in OCc1ccc(Br)nc1 324.7, S-H in hydrogen sulfide, S 380.5; ΔH 720.9 - 705.2 = 15.7 kJ/mol